# Conformers of CC(=O)[C@@H]1CC[C@@](F)(S(N)(=O)=O)Cc2ccccc21 (calculated, isolated molecules, atoms numbered as in the SMILES, hydrogens last, from a machine-learned potential, ±0.4 kJ/mol)

conformer: shape, energy above the lowest (kJ/mol)
1: C1-C2-C4-C5 -160°; C6-C7-S9-N10 -171°; C7-S9-N10-H28 -127°, 0.00
2: C1-C2-C4-C5 -166°; C6-C7-S9-N10 -63°; C7-S9-N10-H28 128°, 1.54
3: C1-C2-C4-C5 42°; C6-C7-S9-N10 -171°; C7-S9-N10-H28 -127°, 8.43
4: C1-C2-C4-C5 41°; C6-C7-S9-N10 -60°; C7-S9-N10-H28 -108°, 9.17
5: C1-C2-C4-C5 86°; C6-C7-S9-N10 -62°; C7-S9-N10-H28 127°, 9.39